# Vibrations of O=C(Nc1cnon1)N[C@@H]1CCCCN1, C8H13N5O2, computed (isolated molecules, harmonic)

Vibrational wavenumbers, cm⁻¹: 29, 44, 67, 83, 103, 142, 224, 241, 265, 328, 341, 359, 421, 448, 464, 469, 516, 530, 569, 605, 706, 717, 770, 823, 824, 848, 854, 872, 896, 910, 931, 943, 957, 1005, 1017, 1054, 1077, 1089, 1098, 1154, 1166, 1176, 1187, 1216, 1253, 1286, 1304, 1309, 1340, 1355, 1372, 1376, 1390, 1405, 1428, 1481, 1486, 1490, 1500, 1507, 1514, 1555, 1592, 1650, 1768, 2942, 2971, 3026, 3034, 3042, 3084, 3090, 3091, 3096, 3273, 3508, 3564, 3651
Zero-point energy: 144.8 kcal/mol
Entropy at 298.15 K (vibrations below 60 cm^-1 counted as 60): 482.1 J/(mol K)
Rotational constants (GHz): 1.411, 0.284, 0.248